# Calculated conformers of CC(=O)O[C@@H](C[SiH3])S(C)(=O)=O (isolated molecules, atoms numbered as in the SMILES, hydrogens last, ±0.004 eV)

| conformer | shape | energy above the lowest (eV) |
| --- | --- | --- |
| 1 | C1-C2-O4-C5 -175°; C2-O4-C5-C6 142°; O4-C5-C6-Si7 -58°; O4-C5-S8-C9 60° | 0.000 |
| 2 | C1-C2-O4-C5 -176°; C2-O4-C5-C6 140°; O4-C5-C6-Si7 -177°; O4-C5-S8-C9 57° | 0.024 |
| 3 | C1-C2-O4-C5 176°; C2-O4-C5-C6 106°; O4-C5-C6-Si7 -68°; O4-C5-S8-C9 -58° | 0.034 |
| 4 | C1-C2-O4-C5 171°; C2-O4-C5-C6 134°; O4-C5-C6-Si7 174°; O4-C5-S8-C9 -68° | 0.052 |